## Geometry and vibrations, calculated (gas phase, Å, at the energy minimum)

### FC(F)(F)O[C@@H]1CO[C@@H]2CSCS[C@@H]21, C7H9F3O2S2

23
C7H9F3O2S2
F -0.909 -1.697 -3.292
C -1.716 -1.041 -2.444
F -2.030 0.113 -3.042
F -2.819 -1.745 -2.290
O -1.156 -0.861 -1.242
C 0.108 -0.171 -1.255
C 1.243 -1.166 -1.079
O 1.296 -1.402 0.313
C 1.178 -0.127 0.929
C 0.684 -0.306 2.343
S 0.469 1.288 3.162
C -0.750 2.096 2.057
S -1.383 1.048 0.747
C 0.227 0.691 0.011
H 0.183 0.424 -2.162
H 1.066 -2.106 -1.590
H 2.180 -0.719 -1.434
H 2.158 0.366 0.942
H 1.427 -0.835 2.938
H -0.243 -0.873 2.350
H -1.612 2.391 2.652
H -0.289 2.987 1.634
H 0.688 1.644 -0.249

Harmonic vibrations (cm^-1): 22, 34, 59, 114, 148, 175, 185, 233, 296, 314, 328, 395, 401, 447, 486, 511, 593, 630, 670, 678, 697, 732, 758, 789, 798, 856, 884, 894, 944, 966, 995, 1005, 1050, 1114, 1130, 1141, 1162, 1185, 1189, 1229, 1251, 1253, 1263, 1283, 1286, 1312, 1326, 1345, 1392, 1395, 1424, 1465, 1468, 1504, 2995, 2999, 3059, 3071, 3081, 3119, 3127, 3140, 3153
Zero-point energy: 104.3 kcal/mol
Entropy at 298.15 K (vibrations below 60 cm^-1 counted as 60): 473.1 J/(mol K)
Rotational constants (GHz): 1.152, 0.333, 0.286

### FC(F)(F)O[C@@H]1CO[C@H]2CSCS[C@@H]21, C7H9F3O2S2

23
C7H9F3O2S2
F 3.438 1.650 0.131
C 3.028 0.655 0.933
F 3.694 -0.438 0.546
F 3.381 0.943 2.170
O 1.701 0.486 0.898
C 1.149 0.275 -0.416
C 0.626 1.597 -1.008
O -0.800 1.548 -0.958
C -1.159 0.554 -0.007
C -2.578 0.102 -0.249
S -3.071 -1.168 0.940
C -1.791 -2.395 0.612
S -0.096 -1.856 0.942
C -0.128 -0.535 -0.272
H 1.892 -0.218 -1.039
H 1.002 2.432 -0.418
H 0.921 1.725 -2.048
H -1.047 0.927 1.016
H -3.275 0.926 -0.111
H -2.680 -0.270 -1.270
H -1.990 -3.229 1.281
H -1.869 -2.749 -0.417
H -0.350 -0.962 -1.255

Harmonic vibrations (cm^-1): 28, 42, 60, 94, 148, 179, 181, 257, 279, 300, 321, 376, 387, 439, 453, 498, 587, 634, 636, 678, 683, 745, 762, 785, 810, 833, 859, 927, 943, 996, 1008, 1040, 1047, 1102, 1138, 1155, 1164, 1186, 1188, 1217, 1248, 1254, 1264, 1272, 1288, 1317, 1325, 1354, 1382, 1415, 1428, 1434, 1476, 1513, 3020, 3033, 3049, 3054, 3064, 3115, 3122, 3127, 3132
Zero-point energy: 104.1 kcal/mol
Entropy at 298.15 K (vibrations below 60 cm^-1 counted as 60): 476.5 J/(mol K)
Rotational constants (GHz): 1.092, 0.328, 0.279